**Computed proton affinities of CC(C)(C)c1cccc(OCC(=O)O)c1 (gas phase, 298.15 K, ±0.6 kcal/mol)**

ion formed: atom, proton affinity (kcal/mol)
CC(C)(C)c1cccc(OCC(O)=[OH+])c1: O, 197.0
CC(C)(C)c1cccc([OH+]CC(=O)O)c1: O, 195.8
CC(C)(C)c1cccc(OCC(=O)[OH2+])c1: O, 178.8